**Computed tautomeric equilibria (isolated molecules, 298.15 K, machine-learned potential, ±0.5 kcal/mol)**

tautomer A,tautomer B,ΔH (A to B) (kcal/mol),ΔG (A to B) (kcal/mol)
O=[N+]([O-])C=C(O)NCC=C(O)O,O=C(O)CCNC(=O)C[N+](=O)[O-],-34.8,-35.3
O=C(C=[N+]([O-])O)NCC=C(O)O,O=C(O)CCNC(=O)C[N+](=O)[O-],-32.3,-32.6
[O-][N+](O)=CC(O)=NCC=C(O)O,O=C(O)CCNC(=O)C[N+](=O)[O-],-41.9,-42.4
O=C(O)CCN=C(O)C[N+](=O)[O-],O=C(O)CCNC(=O)C[N+](=O)[O-],-12.1,-13.0
O=C(O)CCNC(O)=Cc1ccncc1,O=C(O)CCNC(=O)Cc1ccncc1,-20.8,-21.1
O=C(Cc1ccncc1)NCC=C(O)O,O=C(O)CCNC(=O)Cc1ccncc1,-19.9,-20.1
OC(O)=CCNC(O)=Cc1ccncc1,O=C(O)CCNC(=O)Cc1ccncc1,-45.1,-45.1
O=C(O)CCN=C(O)Cc1ccncc1,O=C(O)CCNC(=O)Cc1ccncc1,-16.6,-16.7
O=C(O)CN=C(O)CBr,O=C(O)CNC(=O)CBr,-14.9,-16.0
OC(O)=CNC(O)=CBr,O=C(O)CNC(=O)CBr,-50.6,-49.9
O=C(CBr)NC=C(O)O,O=C(O)CNC(=O)CBr,-19.4,-20.7
OC(O)=CN=C(O)CBr,O=C(O)CNC(=O)CBr,-31.7,-32.4